## Bond dissociation enthalpy by substituent, computed (isolated molecules, 298.15 K, from a machine-learned potential, ±0.6 kcal/mol)

substituent,molecule,product,bond dissociation enthalpy (kcal/mol)
isopropenyl,C=C(C)C(Cl)CCC(F)F,C=C(C)[CH]Cl + [CH2]CC(F)F,75.7
4-aminophenyl,Nc1ccc(C(Cl)CCC(F)F)cc1,Nc1ccc([CH]Cl)cc1 + [CH2]CC(F)F,76.4
methoxycarbonyl,COC(=O)C(Cl)CCC(F)F,COC(=O)[CH]Cl + [CH2]CC(F)F,82.3
trimethylsilyl,C[Si](C)(C)C(Cl)CCC(F)F,C[Si](C)(C)[CH]Cl + [CH2]CC(F)F,84.0
acetamido,CC(=O)NC(Cl)CCC(F)F,CC(=O)N[CH]Cl + [CH2]CC(F)F,86.0
chloro,FC(F)CCC(Cl)Cl,[CH2]CC(F)F + Cl[CH]Cl,87.5
H,FC(F)CCCCl,[CH2]CC(F)F + [CH2]Cl,88.6

substituent,molecule,product,bond dissociation enthalpy (kcal/mol)
tert-butyl,CC(=O)Nc1cccc(C(=O)CC(C)(C)C)c1,CC(=O)Nc1[c]c(C(=O)CC(C)(C)C)ccc1 + [H],110.8
carbamoyl,CC(=O)Nc1cccc(C(=O)CC(N)=O)c1,CC(=O)Nc1[c]c(C(=O)CC(N)=O)ccc1 + [H],111.0
acetamido,CC(=O)NCC(=O)c1cccc(NC(C)=O)c1,CC(=O)NCC(=O)c1[c]c(NC(C)=O)ccc1 + [H],111.1
cyano,CC(=O)Nc1cccc(C(=O)CC#N)c1,CC(=O)Nc1[c]c(C(=O)CC#N)ccc1 + [H],111.1
acetyl,CC(=O)CC(=O)c1cccc(NC(C)=O)c1,CC(=O)CC(=O)c1[c]c(NC(C)=O)ccc1 + [H],111.2
vinyl,C=CCC(=O)c1cccc(NC(C)=O)c1,C=CCC(=O)c1[c]c(NC(C)=O)ccc1 + [H],111.3
fluoro,CC(=O)Nc1cccc(C(=O)CF)c1,CC(=O)Nc1[c]c(C(=O)CF)ccc1 + [H],111.3
nitro,CC(=O)Nc1cccc(C(=O)C[N+](=O)[O-])c1,CC(=O)Nc1[c]c(C(=O)C[N+](=O)[O-])ccc1 + [H],111.4
trifluoromethyl,CC(=O)Nc1cccc(C(=O)CC(F)(F)F)c1,CC(=O)Nc1[c]c(C(=O)CC(F)(F)F)ccc1 + [H],111.5
methoxycarbonyl,COC(=O)CC(=O)c1cccc(NC(C)=O)c1,COC(=O)CC(=O)c1[c]c(NC(C)=O)ccc1 + [H],111.5
mercapto,CC(=O)Nc1cccc(C(=O)CS)c1,CC(=O)Nc1[c]c(C(=O)CS)ccc1 + [H],111.5
acetoxy,CC(=O)Nc1cccc(C(=O)COC(C)=O)c1,CC(=O)Nc1[c]c(C(=O)COC(C)=O)ccc1 + [H],111.6
chloro,CC(=O)Nc1cccc(C(=O)CCl)c1,CC(=O)Nc1[c]c(C(=O)CCl)ccc1 + [H],111.7
methylsulfonyl,CC(=O)Nc1cccc(C(=O)CS(C)(=O)=O)c1,CC(=O)Nc1[c]c(C(=O)CS(C)(=O)=O)ccc1 + [H],111.9
dimethylamino,CC(=O)Nc1cccc(C(=O)CN(C)C)c1,CC(=O)Nc1[c]c(C(=O)CN(C)C)ccc1 + [H],111.9
bromo,CC(=O)Nc1cccc(C(=O)CBr)c1,CC(=O)Nc1[c]c(C(=O)CBr)ccc1 + [H],111.9
carboxy,CC(=O)Nc1cccc(C(=O)CC(=O)O)c1,CC(=O)Nc1[c]c(C(=O)CC(=O)O)ccc1 + [H],112.0
cyclopropyl,CC(=O)Nc1cccc(C(=O)CC2CC2)c1,CC(=O)Nc1[c]c(C(=O)CC2CC2)ccc1 + [H],112.0
isopropyl,CC(=O)Nc1cccc(C(=O)CC(C)C)c1,CC(=O)Nc1[c]c(C(=O)CC(C)C)ccc1 + [H],112.0
amino,CC(=O)Nc1cccc(C(=O)CN)c1,CC(=O)Nc1[c]c(C(=O)CN)ccc1 + [H],112.1
methyl,CCC(=O)c1cccc(NC(C)=O)c1,CCC(=O)c1[c]c(NC(C)=O)ccc1 + [H],112.1
hydroxymethyl,CC(=O)Nc1cccc(C(=O)CCO)c1,CC(=O)Nc1[c]c(C(=O)CCO)ccc1 + [H],112.2
ethynyl,C#CCC(=O)c1cccc(NC(C)=O)c1,C#CCC(=O)c1[c]c(NC(C)=O)ccc1 + [H],112.2
aminomethyl,CC(=O)Nc1cccc(C(=O)CCN)c1,CC(=O)Nc1[c]c(C(=O)CCN)ccc1 + [H],112.3
methylthio,CSCC(=O)c1cccc(NC(C)=O)c1,CSCC(=O)c1[c]c(NC(C)=O)ccc1 + [H],112.3
H,CC(=O)Nc1cccc(C(C)=O)c1,CC(=O)Nc1[c]c(C(C)=O)ccc1 + [H],112.3
hydroxy,CC(=O)Nc1cccc(C(=O)CO)c1,CC(=O)Nc1[c]c(C(=O)CO)ccc1 + [H],112.3
formyl,CC(=O)Nc1cccc(C(=O)CC=O)c1,CC(=O)Nc1[c]c(C(=O)CC=O)ccc1 + [H],112.7
methoxy,COCC(=O)c1cccc(NC(C)=O)c1,COCC(=O)c1[c]c(NC(C)=O)ccc1 + [H],112.7
ethyl,CCCC(=O)c1cccc(NC(C)=O)c1,CCCC(=O)c1[c]c(NC(C)=O)ccc1 + [H],112.9

substituent,molecule,product,bond dissociation enthalpy (kcal/mol)
tert-butyl,CC(C)(C)c1ccc(-c2ccc(Cl)cc2)[nH]1,CC(C)(C)c1[c]cc(-c2ccc(Cl)cc2)[nH]1 + [H],119.0
isopropyl,CC(C)c1ccc(-c2ccc(Cl)cc2)[nH]1,CC(C)c1[c]cc(-c2ccc(Cl)cc2)[nH]1 + [H],119.2
2-hydroxyethyl,OCCc1ccc(-c2ccc(Cl)cc2)[nH]1,OCCc1[c]cc(-c2ccc(Cl)cc2)[nH]1 + [H],119.3
H,Clc1ccc(-c2ccc[nH]2)cc1,Clc1ccc(-c2c[c]c[nH]2)cc1 + [H],119.5
methylsulfinyl,CS(=O)c1ccc(-c2ccc(Cl)cc2)[nH]1,CS(=O)c1[c]cc(-c2ccc(Cl)cc2)[nH]1 + [H],119.9
bromo,Clc1ccc(-c2ccc(Br)[nH]2)cc1,Clc1ccc(-c2c[c]c(Br)[nH]2)cc1 + [H],120.7